Computed vibrations of O=[N+]([O-])c1ccc(/C=C/[C@@H]2C[C@@H]2F)cc1, C11H10FNO2 (gas phase, harmonic):

Frequencies (harmonic, cm-1): 18, 50, 55, 61, 100, 150, 171, 246, 259, 286, 352, 386, 417, 448, 465, 516, 534, 601, 642, 670, 700, 763, 767, 820, 839, 845, 848, 875, 889, 907, 979, 990, 996, 1006, 1032, 1040, 1062, 1123, 1128, 1135, 1173, 1178, 1202, 1230, 1244, 1290, 1324, 1344, 1346, 1384, 1391, 1416, 1449, 1492, 1536, 1580, 1646, 1649, 1703, 3147, 3152, 3168, 3176, 3187, 3199, 3202, 3234, 3235, 3250
Zero-point energy: 119.7 kcal/mol
Entropy at 298.15 K (vibrations below 60 cm^-1 counted as 60): 485.4 J/(mol K)
Rotational constants (GHz): 2.066, 0.199, 0.186